## Conformers (calculated, gas phase, atoms numbered as in the SMILES, hydrogens last, ±0.4 kJ/mol)

### CCO[C@@]1([C@H]([C@H](C(F)(F)F)[Si](C)(C)C)P(C)C)CCO1

| conformer | shape | ΔE (kJ/mol) |
| --- | --- | --- |
| 1 | C1-C2-O3-C4 -163°; C2-O3-C4-C5 178°; O3-C4-C5-C6 55°; C4-C5-C6-C7 69°; C5-C6-C7-F8 166° | 0.0 |
| 2 | C1-C2-O3-C4 -177°; C2-O3-C4-C5 171°; O3-C4-C5-C6 -167°; C4-C5-C6-C7 -105°; C5-C6-C7-F8 36° | 0.1 |
| 3 | C1-C2-O3-C4 164°; C2-O3-C4-C5 69°; O3-C4-C5-C6 -159°; C4-C5-C6-C7 -69°; C5-C6-C7-F8 -47° | 4.6 |
| 4 | C1-C2-O3-C4 -178°; C2-O3-C4-C5 172°; O3-C4-C5-C6 63°; C4-C5-C6-C7 -99°; C5-C6-C7-F8 -90° | 6.2 |
| 5 | C1-C2-O3-C4 -161°; C2-O3-C4-C5 177°; O3-C4-C5-C6 87°; C4-C5-C6-C7 106°; C5-C6-C7-F8 -63° | 9.8 |

### CC(=O)NC/N=C/Br

| conformer | shape | ΔE (kJ/mol) |
| --- | --- | --- |
| 1 | C1-C2-N4-C5 172°; C2-N4-C5-N6 -79°; N4-C5-N6-C7 105° | 0.0 |
| 2 | C1-C2-N4-C5 180°; C2-N4-C5-N6 -179°; N4-C5-N6-C7 180° | 12.7 |
| 3 | C1-C2-N4-C5 16°; C2-N4-C5-N6 72°; N4-C5-N6-C7 125° | 15.1 |
| 4 | C1-C2-N4-C5 17°; C2-N4-C5-N6 79°; N4-C5-N6-C7 -131° | 16.7 |

### CC(=O)NC/N=C\Br

| conformer | shape | ΔE (kJ/mol) |
| --- | --- | --- |
| 1 | C1-C2-N4-C5 174°; C2-N4-C5-N6 -92°; N4-C5-N6-C7 177° | 0.0 |
| 2 | C1-C2-N4-C5 180°; C2-N4-C5-N6 180°; N4-C5-N6-C7 180° | 1.0 |
| 3 | C1-C2-N4-C5 16°; C2-N4-C5-N6 73°; N4-C5-N6-C7 -179° | 7.2 |
| 4 | C1-C2-N4-C5 -16°; C2-N4-C5-N6 -73°; N4-C5-N6-C7 -78° | 8.1 |
| 5 | C1-C2-N4-C5 0°; C2-N4-C5-N6 180°; N4-C5-N6-C7 -179° | 15.0 |

### CC#CCOCOCc1ccccc1

| conformer | shape | ΔE (kJ/mol) |
| --- | --- | --- |
| 1 | C3-C4-O5-C6 88°; C4-O5-C6-O7 -61°; O5-C6-O7-C8 -66°; C6-O7-C8-C9 166°; O7-C8-C9-C10 5° | 0.0 |
| 2 | C3-C4-O5-C6 65°; C4-O5-C6-O7 65°; O5-C6-O7-C8 65°; C6-O7-C8-C9 65°; O7-C8-C9-C10 62° | 1.2 |
| 3 | C3-C4-O5-C6 -66°; C4-O5-C6-O7 -65°; O5-C6-O7-C8 -63°; C6-O7-C8-C9 95°; O7-C8-C9-C10 -110° | 2.7 |
| 4 | C3-C4-O5-C6 66°; C4-O5-C6-O7 65°; O5-C6-O7-C8 67°; C6-O7-C8-C9 177°; O7-C8-C9-C10 147° | 3.6 |
| 5 | C3-C4-O5-C6 -179°; C4-O5-C6-O7 -66°; O5-C6-O7-C8 -64°; C6-O7-C8-C9 -67°; O7-C8-C9-C10 124° | 5.0 |

### COc1c[nH]c(F)n1

| conformer | shape | ΔE (kJ/mol) |
| --- | --- | --- |
| 1 | C1-O2-C3-C4 179° | 0.0 |
| 2 | C1-O2-C3-C4 0° | 2.6 |

### NC(N)C(=O)OCCl

| conformer | shape | ΔE (kJ/mol) |
| --- | --- | --- |
| 1 | H9-N1-C2-N3 57°; N1-C2-N3-H12 62°; N1-C2-C4-O5 -125°; C2-C4-O6-C7 177°; C4-O6-C7-Cl8 -85° | 0.0 |
| 2 | H9-N1-C2-N3 69°; N1-C2-N3-H12 -76°; N1-C2-C4-O5 85°; C2-C4-O6-C7 176°; C4-O6-C7-Cl8 -180° | 6.3 |
| 3 | H9-N1-C2-N3 -58°; N1-C2-N3-H12 -61°; N1-C2-C4-O5 125°; C2-C4-O6-C7 180°; C4-O6-C7-Cl8 -176° | 6.6 |
| 4 | H9-N1-C2-N3 -65°; N1-C2-N3-H12 70°; N1-C2-C4-O5 128°; C2-C4-O6-C7 -179°; C4-O6-C7-Cl8 179° | 8.7 |
| 5 | H9-N1-C2-N3 -58°; N1-C2-N3-H12 -62°; N1-C2-C4-O5 -64°; C2-C4-O6-C7 180°; C4-O6-C7-Cl8 -179° | 9.2 |